**Electron affinities of radicals (calculated, isolated molecules, 298.15 K, ±2 kJ/mol)**

{"radical": "[CH2]S(=O)(=O)c1ncc(C2CC2)cn1", "anion": "[CH2-]S(=O)(=O)c1ncc(C2CC2)cn1", "electron_affinity_kj_per_mol": 230.5}
{"radical": "[CH2]S(=O)(=O)c1ncc(CN)cn1", "anion": "[CH2-]S(=O)(=O)c1ncc(CN)cn1", "electron_affinity_kj_per_mol": 226.3}
{"radical": "CS(=O)(=O)c1ncc(C[NH])cn1", "anion": "CS(=O)(=O)c1ncc(C[NH-])cn1", "electron_affinity_kj_per_mol": 179.4}
{"radical": "[CH2]S(=O)(=O)c1ncc(Cl)cn1", "anion": "[CH2-]S(=O)(=O)c1ncc(Cl)cn1", "electron_affinity_kj_per_mol": 253.2}
{"radical": "[CH2]S(=O)(=O)c1ncc(F)cn1", "anion": "[CH2-]S(=O)(=O)c1ncc(F)cn1", "electron_affinity_kj_per_mol": 246.7}
{"radical": "[CH2]S(=O)(=O)c1ncc(S)cn1", "anion": "[CH2-]S(=O)(=O)c1ncc(S)cn1", "electron_affinity_kj_per_mol": 237.5}
{"radical": "CS(=O)(=O)c1ncc([S])cn1", "anion": "CS(=O)(=O)c1ncc([S-])cn1", "electron_affinity_kj_per_mol": 332.5}
{"radical": "[CH2]S(=O)(=O)c1ncc([N+](=O)[O-])cn1", "anion": "[CH2-]S(=O)(=O)c1ncc([N+](=O)[O-])cn1", "electron_affinity_kj_per_mol": 270.9}
{"radical": "CSc1cnc(C([O])=O)nc1", "anion": "CSc1cnc(C(=O)[O-])nc1", "electron_affinity_kj_per_mol": 356.1}
{"radical": "CSc1cnc(C([NH])=O)nc1", "anion": "CSc1cnc(C([NH-])=O)nc1", "electron_affinity_kj_per_mol": 299.9}